Computed geometry of FC[C@H]1N[C@H]1Oc1ccccc1, C9H10FNO (isolated molecules, Å, at the energy minimum)

22
FC[C@H]1N[C@H]1Oc1ccccc1
F -2.715 0.008 -0.854
C -1.872 -0.144 -1.947
C -1.057 -1.383 -1.762
N 0.091 -1.485 -2.684
C 0.341 -1.311 -1.279
O 0.941 -0.093 -0.994
C 0.837 0.353 0.299
C -0.027 -0.191 1.242
C -0.061 0.356 2.524
C 0.750 1.430 2.862
C 1.607 1.967 1.904
C 1.656 1.432 0.627
H -1.228 0.730 -2.016
H -2.492 -0.217 -2.839
H -1.618 -2.282 -1.535
H 0.256 -2.441 -2.969
H 0.738 -2.140 -0.703
H -0.685 -1.007 0.986
H -0.736 -0.064 3.256
H 0.715 1.847 3.857
H 2.243 2.805 2.153
H 2.316 1.831 -0.130

Rotational constants (GHz): 1.751, 0.609, 0.517